**Calculated heats of reaction (isolated molecules, 298.15 K, from a machine-learned potential, ±0.6 kcal/mol)**

reaction	type	heat of reaction (kcal/mol)
C#CCC1CNC1C + methane, C -> acetylene, C#C + CCC1CNC1C	exchange of groups with methane	7.2
C#CCC1CNC1C + hydrogen, [H][H] -> C=CCC1CNC1C	hydrogenation of the C#C bond to C=C	-39.1
C#CCC1CNC1C + chlorine, ClCl -> C#CCC1CNC1(C)Cl + hydrogen chloride, Cl	chlorination of a saturated carbon	-36.2
C#CCC1CNC1C + chlorine, ClCl -> C#CCC1CNC1CCl + hydrogen chloride, Cl	chlorination of a saturated carbon	-29.0
C#CCCOC1CCC1 + chlorine, ClCl -> C#CCCOC1CC(Cl)C1 + hydrogen chloride, Cl	chlorination of a saturated carbon	-31.1
C#CCCOC1CCC1 + chlorine, ClCl -> C#CC(Cl)COC1CCC1 + hydrogen chloride, Cl	chlorination of a saturated carbon	-25.7
C#CCCOC1CCC1 + methane, C -> ethylacetylene, C#CCC + methoxycyclobutane, COC1CCC1	exchange of groups with methane	5.6
C#CCCOC1CCC1 + hydrogen, [H][H] -> C#CCCOCCCC	opening of the four-membered ring with hydrogen	-31.1
C#CCCOC1CCC1 + methane, C -> propyne, C#CC + CCOC1CCC1	exchange of groups with methane	1.9
C#CCCOC1CCC1 + hydrogen, [H][H] -> C=CCCOC1CCC1	hydrogenation of the C#C bond to C=C	-39.9
C#CCCOC1CCC1 + hydrogen, [H][H] -> C#CCCOC(C)CC	opening of the four-membered ring with hydrogen	-35.0